Calculated conformers (gas phase, atoms numbered as in the SMILES, hydrogens last, ±0.4 kJ/mol)

C#CCCC=C=C:

conformer	shape	energy above the lowest (kJ/mol)
1	C2-C3-C4-C5 180°; C3-C4-C5-C6 0°	0.0
2	C2-C3-C4-C5 -62°; C3-C4-C5-C6 -120°	0.7
3	C2-C3-C4-C5 -178°; C3-C4-C5-C6 -116°	1.5
4	C2-C3-C4-C5 -64°; C3-C4-C5-C6 119°	3.1

C#CCCC=C=CBr:

conformer	shape	energy above the lowest (kJ/mol)
1	C2-C3-C4-C5 180°; C3-C4-C5-C6 1°	0.0
2	C2-C3-C4-C5 61°; C3-C4-C5-C6 119°	1.2
3	C2-C3-C4-C5 -177°; C3-C4-C5-C6 -114°	2.7
4	C2-C3-C4-C5 -177°; C3-C4-C5-C6 -114°	3.2
5	C2-C3-C4-C5 65°; C3-C4-C5-C6 -119°	3.5

C#CCCC=C=CC(F)F:

conformer	shape	energy above the lowest (kJ/mol)
1	C2-C3-C4-C5 65°; C3-C4-C5-C6 -107°; C6-C7-C8-F9 120°	0.0
2	C2-C3-C4-C5 -61°; C3-C4-C5-C6 -120°; C6-C7-C8-F9 -122°	0.5
3	C2-C3-C4-C5 -61°; C3-C4-C5-C6 -118°; C6-C7-C8-F9 -120°	0.5
4	C2-C3-C4-C5 -177°; C3-C4-C5-C6 -117°; C6-C7-C8-F9 -122°	2.3

C#CCCC=C=CCC(=O)O:

conformer	shape	energy above the lowest (kJ/mol)
1	C2-C3-C4-C5 -66°; C3-C4-C5-C6 -7°; C6-C7-C8-C9 -121°; C7-C8-C9-O10 -18°; C8-C9-O11-H21 178°	0.0
2	C2-C3-C4-C5 -62°; C3-C4-C5-C6 -118°; C6-C7-C8-C9 130°; C7-C8-C9-O10 10°; C8-C9-O11-H21 -179°	5.5
3	C2-C3-C4-C5 -62°; C3-C4-C5-C6 -119°; C6-C7-C8-C9 -129°; C7-C8-C9-O10 -11°; C8-C9-O11-H21 178°	6.1
4	C2-C3-C4-C5 -178°; C3-C4-C5-C6 -117°; C6-C7-C8-C9 -131°; C7-C8-C9-O10 -12°; C8-C9-O11-H21 178°	6.7
5	C2-C3-C4-C5 -65°; C3-C4-C5-C6 120°; C6-C7-C8-C9 117°; C7-C8-C9-O10 -122°; C8-C9-O11-H21 -180°	9.8